## Computed isomers (isolated molecules, 298.15 K)

### C8H4F3N3O2 (±3 kJ/mol)

| isomer | relative enthalpy (kJ/mol) |
| --- | --- |
| O=[N+]([O-])c1nc2ccc(C(F)(F)F)cc2[nH]1 | 50 |
| FC(F)(F)c1onnc1/C=N/c1ccoc1 | 150 |
| NC(=O)c1ncncc1C#COC(F)(F)F | 0 |
| O=[N+]([O-])c1ccc2nc(C(F)(F)F)[nH]c2c1 | 42 |

### C9H13NO2 (±0.9 kJ/mol)

| isomer | relative enthalpy (kJ/mol) |
| --- | --- |
| C=C(C)[C@@H]1C=CCC[C@@H]1[N+](=O)[O-] | 8 |
| C=C(C)[C@@H]1C=CCC[C@H]1[N+](=O)[O-] | 0 |

### C11H17N (±2 kJ/mol)

| isomer | relative enthalpy (kJ/mol) |
| --- | --- |
| C#C[C@@H](C=C)C[C@@H](C=C)N(C)C | 304 |
| C=C[C@@H](C#N)C[C@H](C=C)C(C)C | 90 |
| C=CC[C@H]1CC[C@H](CC#N)CC1 | 0 |
| C#CC[C@@H](C=C)C[C@H](C=C)CN | 254 |

### C7H6N2O2 (±0.9 kJ/mol)

| isomer | relative enthalpy (kJ/mol) |
| --- | --- |
| N#C/C=C/C=C/C=C\[N+](=O)[O-] | 8 |
| N#C/C=C/C=C\C=C/[N+](=O)[O-] | 18 |
| N#C/C=C/C=C/C=C/[N+](=O)[O-] | 0 |
| N#C/C=C/C=C\C=C\[N+](=O)[O-] | 8 |

### C9H12N4O4S (±3 kJ/mol)

| isomer | relative enthalpy (kJ/mol) |
| --- | --- |
| C#CNN(C)[C@@H](OC(=O)n1cccn1)S(C)(=O)=O | 269 |
| CO[C@@H]1CC[C@@H](S(N)(=O)=O)c2nc(OC#N)[nH]c21 | 0 |
| CS(=O)(=O)[C@@]1(C(=O)Nc2cnnnc2)CCOC1 | 90 |
| NC(=O)S[C@@H]1CCC[C@H](OC(=O)c2nnon2)C1 | 22 |

### C10H9FO3 (±3 kJ/mol)

| isomer | relative enthalpy (kJ/mol) |
| --- | --- |
| O=C(O)CC(=O)Cc1ccc(F)cc1 | 0 |
| O=C(/C=C/Oc1ccccc1)OCF | 110 |
| O=C(O)CO/C=C\c1ccc(F)cc1 | 97 |

### C7H14N2 (±1.7 kJ/mol)

| isomer | relative enthalpy (kJ/mol) |
| --- | --- |
| C=C[C@@H](CC)N/C=C\N | 0 |
| CN(C)/C=N/CC1CC1 | 29 |
| C=CC/C=C/N(C)CN | 25 |
| CN(/C=C\N)CC1CC1 | 56 |
| C=CCN/C=C\N(C)C | 60 |
| C=CN[C@@H](C=C)N(C)C | 53 |

### C8H15NO (±0.8 kJ/mol)

| isomer | relative enthalpy (kJ/mol) |
| --- | --- |
| CC(C)/C=C/[C@@H](C=O)CN | 0 |
| CC(C)/C=C\[C@@H](C=O)CN | 6 |